Conformers of COC(=O)[C@@H](N)C(=O)NC[N+](=O)[O-] (calculated, gas phase, atoms numbered as in the SMILES, hydrogens last, ±0.004 eV):

conformer: shape | energy above the lowest (eV)
1: C1-O2-C3-O4 -5°; O2-C3-C5-N6 148°; C3-C5-N6-H18 31°; C3-C5-C7-O8 42°; C5-C7-N9-C10 -169° | 0.000
2: C1-O2-C3-O4 0°; O2-C3-C5-N6 -165°; C3-C5-N6-H18 -30°; C3-C5-C7-O8 90°; C5-C7-N9-C10 -169°; hydrogen bond N9-H···N6 2.16 Å | 0.013
3: C1-O2-C3-O4 -6°; O2-C3-C5-N6 164°; C3-C5-N6-H18 14°; C3-C5-C7-O8 -116°; C5-C7-N9-C10 -166°; hydrogen bond N6-H···O4 2.21 Å; hydrogen bond N6-H···O8 2.20 Å | 0.028
4: C1-O2-C3-O4 4°; O2-C3-C5-N6 -50°; C3-C5-N6-H18 -73°; C3-C5-C7-O8 27°; C5-C7-N9-C10 170° | 0.048
5: C1-O2-C3-O4 3°; O2-C3-C5-N6 -58°; C3-C5-N6-H18 -77°; C3-C5-C7-O8 38°; C5-C7-N9-C10 -168° | 0.068